Conformers (computed, gas phase, atoms numbered as in the SMILES, hydrogens last, ±0.004 eV):

CN(C)N1CCN(C#N)CC1:

conformer: shape | ΔE (eV)
1: C1-N2-N4-C5 -82° | 0.000
2: C1-N2-N4-C5 -83° | 0.003
3: C1-N2-N4-C5 85° | 0.170
4: C1-N2-N4-C5 42° | 0.237
5: C1-N2-N4-C5 -64° | 0.238

CC(=O)N/C=N\OC(=O)CCF:

1: C1-C2-N4-C5 -180°; C2-N4-C5-N6 179°; C5-N6-O7-C8 -96°; N6-O7-C8-O9 4°; O7-C8-C10-C11 -106° | 0.000
2: C1-C2-N4-C5 -179°; C2-N4-C5-N6 180°; C5-N6-O7-C8 180°; N6-O7-C8-O9 177°; O7-C8-C10-C11 -171° | 0.006
3: C1-C2-N4-C5 -176°; C2-N4-C5-N6 180°; C5-N6-O7-C8 -100°; N6-O7-C8-O9 3°; O7-C8-C10-C11 -37° | 0.018
4: C1-C2-N4-C5 180°; C2-N4-C5-N6 179°; C5-N6-O7-C8 -177°; N6-O7-C8-O9 174°; O7-C8-C10-C11 -72° | 0.052
5: C1-C2-N4-C5 178°; C2-N4-C5-N6 -179°; C5-N6-O7-C8 179°; N6-O7-C8-O9 0°; O7-C8-C10-C11 -177° | 0.057

CC(=O)N[C@H]1CCC[C@@H]1NC(C)=O:

1: C1-C2-N4-C5 -177°; C2-N4-C5-C6 158°; C8-C9-N10-C11 77°; C9-N10-C11-C12 175°; hydrogen bond N10-H···O3 2.03 Å | 0.000
2: C1-C2-N4-C5 176°; C2-N4-C5-C6 77°; C8-C9-N10-C11 157°; C9-N10-C11-C12 -177°; hydrogen bond N4-H···O13 2.05 Å | 0.014
3: C1-C2-N4-C5 165°; C2-N4-C5-C6 158°; C8-C9-N10-C11 158°; C9-N10-C11-C12 165° | 0.038
4: C1-C2-N4-C5 -168°; C2-N4-C5-C6 -56°; C8-C9-N10-C11 -175°; C9-N10-C11-C12 -175°; hydrogen bond N4-H···O13 2.21 Å | 0.099
5: C1-C2-N4-C5 178°; C2-N4-C5-C6 -57°; C8-C9-N10-C11 -61°; C9-N10-C11-C12 175° | 0.164

CC(=O)N[C@@H]1CCC[C@@H]1NC(C)=O:

1: C1-C2-N4-C5 -173°; C2-N4-C5-C6 -171°; C8-C9-N10-C11 -62°; C9-N10-C11-C12 -179° | 0.000
2: C1-C2-N4-C5 -175°; C2-N4-C5-C6 -71°; C8-C9-N10-C11 163°; C9-N10-C11-C12 -172°; hydrogen bond N4-H···O13 1.97 Å | 0.029
3: C1-C2-N4-C5 175°; C2-N4-C5-C6 -156°; C8-C9-N10-C11 163°; C9-N10-C11-C12 163° | 0.134
4: C1-C2-N4-C5 -170°; C2-N4-C5-C6 -73°; C8-C9-N10-C11 165°; C9-N10-C11-C12 -171° | 0.175

CCCC(=S)CC#N:

1: C1-C2-C3-C4 -179°; C2-C3-C4-S5 117°; C3-C4-C6-C7 -39° | 0.000
2: C1-C2-C3-C4 -61°; C2-C3-C4-S5 120°; C3-C4-C6-C7 -42° | 0.002
3: C1-C2-C3-C4 -66°; C2-C3-C4-S5 -46°; C3-C4-C6-C7 -58° | 0.035
4: C1-C2-C3-C4 61°; C2-C3-C4-S5 68°; C3-C4-C6-C7 -57° | 0.045

NCc1nn[nH]n1:

1: H8-N1-C2-C3 -61°; N1-C2-C3-N4 154° | 0.000
2: H8-N1-C2-C3 175°; N1-C2-C3-N4 -55° | 0.017